Calculated conformers (isolated molecules, atoms numbered as in the SMILES, hydrogens last, ±0.004 eV)

**O=C(O[C@@]12CCCC[C@H]1CNCO2)[C@@H]1CCN[C@@H]1CCO**

conformer  shape                                                                                                                                                                                                                                                    relative energy (eV)
1          O1-C2-O3-C4 -7°; C2-O3-C4-C5 59°; O1-C2-C14-C15 -134°; N17-C18-C19-C20 53°; C18-C19-C20-O21 -68°; hydrogen bond N11-H···O21 2.23 Å; hydrogen bond O21-H···N17 2.01 Å                                                                                     0.000
2          O1-C2-O3-C4 -1°; C2-O3-C4-C5 58°; O1-C2-C14-C15 176°; N17-C18-C19-C20 58°; C18-C19-C20-O21 -70°; O3 on C4 axial; O13 on C4 equatorial; C10 on C9 equatorial; O3 on C4 axial; C5 on C4 equatorial; C8 on C9 equatorial; hydrogen bond O21-H···N17 1.96 Å  0.131
3          O1-C2-O3-C4 -14°; C2-O3-C4-C5 57°; O1-C2-C14-C15 -4°; N17-C18-C19-C20 65°; C18-C19-C20-O21 178°; O3 on C4 axial; O13 on C4 equatorial; C10 on C9 equatorial; O3 on C4 axial; C5 on C4 equatorial; C8 on C9 equatorial                                    0.159
4          O1-C2-O3-C4 -9°; C2-O3-C4-C5 65°; O1-C2-C14-C15 -16°; N17-C18-C19-C20 -58°; C18-C19-C20-O21 -75°; O3 on C4 axial; O13 on C4 equatorial; C10 on C9 equatorial; O3 on C4 axial; C5 on C4 equatorial; C8 on C9 equatorial                                   0.190
5          O1-C2-O3-C4 -7°; C2-O3-C4-C5 66°; O1-C2-C14-C15 25°; N17-C18-C19-C20 -55°; C18-C19-C20-O21 172°; O3 on C4 axial; O13 on C4 equatorial; C10 on C9 equatorial; O3 on C4 axial; C5 on C4 equatorial; C8 on C9 equatorial                                    0.223

**C[S@@](=O)[C@@H]1CC1=O**

conformer  shape             relative energy (eV)
1          C1-S2-C4-C5 -86°  0.000
2          C1-S2-C4-C5 156°  0.004

**Cc1cc2ccc(C(N)=O)cc2o1**

conformer  shape                                 relative energy (eV)
1          C6-C7-C8-N9 18°; C7-C8-N9-H20 171°    0.000
2          C6-C7-C8-N9 162°; C7-C8-N9-H20 -171°  0.008

**C1C[C@@H]2NCN[C@@H]3[C@H](CC4CC4)CO[C@@]23C1**

conformer  shape                                                                                                                      relative energy (eV)
1          C7-C8-C9-C10 174°; C8-C9-C10-C11 -155°; C2 on C3 equatorial; C8 on C7 equatorial; O14 on C15 equatorial; C16 on C15 axial  0.000
2          C7-C8-C9-C10 174°; C8-C9-C10-C11 91°; C2 on C3 equatorial; C8 on C7 equatorial; O14 on C15 equatorial; C16 on C15 axial    0.019
3          C7-C8-C9-C10 80°; C8-C9-C10-C11 87°; C2 on C3 equatorial; C8 on C7 equatorial; O14 on C15 equatorial; C16 on C15 axial     0.027
4          C7-C8-C9-C10 71°; C8-C9-C10-C11 143°; C2 on C3 equatorial; C8 on C7 equatorial; O14 on C15 equatorial; C16 on C15 axial    0.039
5          C7-C8-C9-C10 65°; C8-C9-C10-C11 -109°; C2 on C3 equatorial; C8 on C7 equatorial; O14 on C15 equatorial; C16 on C15 axial   0.065

**CC(=O)[C@@H]1C[C@@H](O)OC1=O**

conformer  shape                                  relative energy (eV)
1          C1-C2-C4-C5 -168°; C5-C6-O7-H18 175°   0.000
2          C1-C2-C4-C5 -168°; C5-C6-O7-H18 -173°  0.036

**CC(=O)[C@@H]1C[C@H](O)OC1=O**

conformer  shape                                                                 relative energy (eV)
1          C1-C2-C4-C5 -161°; C5-C6-O7-H18 -35°; hydrogen bond O7-H···O3 1.93 Å  0.000
2          C1-C2-C4-C5 158°; C5-C6-O7-H18 -175°                                  0.158
3          C1-C2-C4-C5 -171°; C5-C6-O7-H18 175°                                  0.178
4          C1-C2-C4-C5 -168°; C5-C6-O7-H18 -49°                                  0.188
5          C1-C2-C4-C5 82°; C5-C6-O7-H18 175°                                    0.247